**Reaction enthalpies from bond strengths (calculated, isolated molecules, 298.15 K, bond dissociation enthalpies in kJ/mol, machine-learned potential, ±3 kJ/mol)**

COC(=O)c1nc(Cc2ccccc2)co1 + hydrogen peroxide, OO -> COC(=O)O + Oc1nc(Cc2ccccc2)co1; broken C-C in COC(=O)c1nc(Cc2ccccc2)co1 454, O-O in hydrogen peroxide, OO 210; formed C-O in COC(=O)O 468, C-O in Oc1nc(Cc2ccccc2)co1 508; ΔH 664 - 976 = -312 kJ/mol